**Computed proton affinities (isolated molecules, 298.15 K, from a machine-learned potential, ±0.02 eV)**

c1cc2cnoc2nn1:

ion formed: atom, proton affinity (eV)
- c1cc2cnoc2n[nH+]1: N, 9.205
- c1cc2cnoc2[nH+]n1: N, 9.088
- c1cc2c[nH+]oc2nn1: N, 8.314

OCCC=CB(O)O:

- OB(O)C=CCC[OH2+]: O, 8.951
- OCCC=CB(O)[OH2+]: O, 8.042